# Conformers, calculated (gas phase, atoms numbered as in the SMILES, hydrogens last, ±0.1 kcal/mol)

## CS(=O)(=O)c1ncc(S)cn1

conformer: shape | energy above the lowest (kcal/mol)
1: C1-S2-C5-N6 3°; C7-C8-S9-H16 -179° | 0.00
2: C1-S2-C5-N6 175°; C7-C8-S9-H16 179° | 0.13

## CSc1cnc(C(N)=O)nc1

1: C1-S2-C3-C4 0°; N5-C6-C7-N8 179°; C6-C7-N8-H16 2° | 0.00
2: C1-S2-C3-C4 0°; N5-C6-C7-N8 -4°; C6-C7-N8-H16 4° | 0.18

## CSc1cnc(C2CC2)nc1

1: C1-S2-C3-C4 89°; N5-C6-C7-C8 146° | 0.00
2: C1-S2-C3-C4 178°; N5-C6-C7-C8 -34° | 0.04
3: C1-S2-C3-C4 -77°; N5-C6-C7-C8 -34° | 0.06

## CSc1cnc(CN)nc1

1: C1-S2-C3-C4 -4°; N5-C6-C7-N8 16°; C6-C7-N8-H17 -52° | 0.00
2: C1-S2-C3-C4 -179°; N5-C6-C7-N8 40°; C6-C7-N8-H17 -52° | 0.00
3: C1-S2-C3-C4 -4°; N5-C6-C7-N8 -163°; C6-C7-N8-H17 63° | 0.08
4: C1-S2-C3-C4 177°; N5-C6-C7-N8 36°; C6-C7-N8-H17 -168° | 0.68
5: C1-S2-C3-C4 45°; N5-C6-C7-N8 -32°; C6-C7-N8-H17 49° | 1.18